# Bond lengths and angles, computed (gas phase, atoms numbered as in the SMILES, hydrogens last)

## CO[C@@H]1CSC[C@@H](NC(=O)c2nsc(S(C)(=O)=O)n2)C[C@@H]1C

bond	length (Å)
C1-O2	1.412
O2-C3	1.421
C3-C4	1.521
C4-S5	1.815
S5-C6	1.811
C6-C7	1.527
C7-N8	1.450
N8-C9	1.347
C9=O10	1.215
C9-C11	1.508
C11:N12	1.316
N12:S13	1.635
S13:C14	1.705
C14-S15	1.774
S15-C16	1.759
S15=O17	1.431
S15=O18	1.427
C14:N19	1.305
C7-C20	1.528
C20-C21	1.530
C21-C22	1.529
C21-C3	1.546
N19:C11	1.368
C1-H23	1.087
C1-H24	1.094
C1-H25	1.092
C3-H26	1.099
C4-H27	1.088
C4-H28	1.090
C6-H29	1.090
C6-H30	1.087
C7-H31	1.092
N8-H32	1.010
C16-H33	1.088
C16-H34	1.086
C16-H35	1.086
C20-H36	1.091
C20-H37	1.092
C21-H38	1.095
C22-H39	1.090
C22-H40	1.090
C22-H41	1.090

angle	value (degrees)
C1-O2-C3	114.1
O2-C3-C4	106.5
O2-C3-C21	114.4
C4-C3-C21	114.1
C3-C4-S5	118.1
C4-S5-C6	104.6
S5-C6-C7	114.6
C6-C7-N8	109.0
C6-C7-C20	115.1
N8-C7-C20	111.4
C7-N8-C9	121.9
N8-C9-O10	125.4
N8-C9-C11	112.6
O10-C9-C11	121.9

## CO[C@@H]1CSC[C@@H](NC(=O)c2nsc(S(C)(=O)=O)n2)C[C@H]1C

bond	length (Å)
C1-O2	1.409
O2-C3	1.418
C3-C4	1.527
C4-S5	1.805
S5-C6	1.801
C6-C7	1.522
C7-N8	1.457
N8-C9	1.349
C9=O10	1.215
C9-C11	1.507
C11:N12	1.319
N12:S13	1.638
S13:C14	1.708
C14-S15	1.777
S15-C16	1.757
S15=O17	1.426
S15=O18	1.431
C14:N19	1.303
C7-C20	1.532
C20-C21	1.535
C21-C22	1.525
C21-C3	1.525
N19:C11	1.363
C1-H23	1.086
C1-H24	1.094
C1-H25	1.094
C3-H26	1.101
C4-H27	1.089
C4-H28	1.091
C6-H29	1.094
C6-H30	1.090
C7-H31	1.091
N8-H32	1.007
C16-H33	1.086
C16-H34	1.088
C16-H35	1.086
C20-H36	1.091
C20-H37	1.096
C21-H38	1.093
C22-H39	1.088
C22-H40	1.089
C22-H41	1.092

angle	value (degrees)
C1-O2-C3	113.6
O2-C3-C4	110.7
O2-C3-C21	106.2
C4-C3-C21	115.2
C3-C4-S5	115.6
C4-S5-C6	99.0
S5-C6-C7	115.5
C6-C7-N8	107.1
C6-C7-C20	115.6
N8-C7-C20	110.1
C7-N8-C9	121.4
N8-C9-O10	125.1
N8-C9-C11	113.6
O10-C9-C11	121.3